# Calculated conformers of C[Si](C)(C[C@@H](O)[C@@H]1C[C@@H]2CC[C@@H]2[C@@H]2CCC[C@H]21)c1cc[nH]n1 (isolated molecules, atoms numbered as in the SMILES, hydrogens last, machine-learned potential, ±0.4 kJ/mol)

conformer  shape                                                                                                                                                                                                  ΔE (kJ/mol)
1          C1-Si2-C4-C5 64°; Si2-C4-C5-O6 88°; C4-C5-O6-H32 -57°; C4-C5-C7-C8 -161°; C1-Si2-C18-C19 67°; hydrogen bond O6-H···N22 1.89 Å                                                                          0.0
2          C1-Si2-C4-C5 -41°; Si2-C4-C5-O6 -180°; C4-C5-O6-H32 -44°; C4-C5-C7-C8 -59°; C1-Si2-C18-C19 107°; C5 on C7 equatorial; C10 on C9 axial; C11 on C12 axial; C14 on C13 equatorial; C16 on C17 equatorial  3.7
3          C1-Si2-C4-C5 -82°; Si2-C4-C5-O6 50°; C4-C5-O6-H32 67°; C4-C5-C7-C8 70°; C1-Si2-C18-C19 21°; C5 on C7 equatorial; C10 on C9 axial; C11 on C12 axial; C14 on C13 equatorial; C16 on C17 equatorial       5.5
4          C1-Si2-C4-C5 168°; Si2-C4-C5-O6 63°; C4-C5-O6-H32 57°; C4-C5-C7-C8 -62°; C1-Si2-C18-C19 126°; C5 on C7 equatorial; C10 on C9 axial; C11 on C12 axial; C14 on C13 equatorial; C16 on C17 equatorial     5.9
5          C1-Si2-C4-C5 -83°; Si2-C4-C5-O6 56°; C4-C5-O6-H32 -176°; C4-C5-C7-C8 -60°; C1-Si2-C18-C19 -152°; C5 on C7 equatorial; C10 on C9 axial; C11 on C12 axial; C14 on C13 equatorial; C16 on C17 equatorial  7.4